Computed positions (bohr), relaxed molecules. Atoms in no particular order

atom x y z
H1 -1.021 4.900 2.390
C2 1.176 4.502 -2.668
H3 1.049 5.186 -4.595
H4 3.632 3.809 0.397
H5 -1.169 1.012 4.553
C6 2.765 -2.221 -0.333
S7 -4.540 -2.148 0.332
H8 -6.117 -6.069 -1.095
C9 -4.255 -5.438 -0.499
O10 0.274 -1.865 -0.831
C11 -1.262 3.576 -1.536
H12 -2.731 4.977 -1.936
C13 3.929 -2.206 1.903
H14 2.989 -1.822 3.669
H15 -0.827 -3.028 2.690
H16 -2.924 -5.672 -2.043
H17 5.935 -2.558 1.940
C18 -1.154 3.192 1.265
C19 -1.335 -1.576 1.311
H20 3.782 -2.540 -2.074
C21 3.413 4.505 -1.512
H22 -3.659 -6.546 1.129
C23 -1.194 0.996 2.507
H24 5.082 5.188 -2.468
H25 -1.837 1.846 -2.492

Bonds of each atom but hydrogen, with their lengths:
C2: H3 2.049, C11 2.843, C21 2.518
C6: O10 2.565, C13 2.521, H20 2.041
S7: C9 3.405, C19 3.400
C9: S7 3.405, H8 2.054, H16 2.052, H22 2.057
O10: C6 2.565, C19 2.695
C11: C2 2.843, H12 2.069, C18 2.829, H25 2.059
C13: C6 2.521, H14 2.037, H17 2.037
C18: H1 2.050, C11 2.829, C23 2.523
C19: S7 3.400, O10 2.695, H15 2.066, C23 2.840
C21: C2 2.518, H4 2.044, H24 2.041
C23: H5 2.046, C18 2.523, C19 2.840

Double bonds: C2=C21, C6=C13, C18=C23

SMILES: C=CC/C=C\[C@H](OC=C)SC

Atoms in the order of the SMILES: C21, C2, C11, C18, C23, C19, O10, C6, C13, S7, C9

atom x y z
H1 0.728 -1.031 4.235
H2 -3.405 -1.275 -0.117
O3 -2.721 -1.916 1.440
H4 -2.205 3.050 -5.915
C5 0.901 1.949 0.316
C6 -0.255 -2.717 0.980
C7 -0.301 2.453 -2.123
C8 -1.325 2.749 -4.138
N9 1.585 -2.144 2.928
H10 -0.435 2.384 1.822
H11 2.535 3.179 0.559
C12 1.698 -0.788 0.492
H13 -0.106 -4.593 0.178
H14 3.309 -1.295 -0.659

Bonds of each atom but hydrogen, with their lengths:
O3: H2 1.817, C6 2.633
C5: C7 2.765, H10 2.060, H11 2.060, C12 2.856
C6: O3 2.633, N9 2.740, C12 2.788, H13 2.046
C7: C5 2.765, C8 2.280
C8: H4 2.006, C7 2.280
N9: H1 1.919, C6 2.740, C12 2.790
C12: C5 2.856, C6 2.788, N9 2.790, H14 2.044

Triple bond: C7#C8

SMILES: C#CC[C@H]1N[C@H]1O

Atoms in the order of the SMILES: C8, C7, C5, C12, N9, C6, O3

atom x y z
C1 5.777 0.077 1.998
C2 0.960 -0.792 0.062
C3 -1.944 -3.504 -0.946
C4 0.767 -3.714 0.109
H5 3.402 5.239 2.972
C6 -1.945 -0.684 -0.114
H7 -2.828 -0.491 1.745
H8 -3.389 -4.726 -0.144
H9 6.128 -1.941 2.190
C10 2.290 4.056 1.704
H11 0.340 4.710 1.771
H12 -6.608 2.262 -3.658
O13 -1.864 2.581 -3.209
H14 -6.777 1.762 -0.338
H15 -6.616 -0.855 -2.369
H16 2.983 4.275 -0.224
H17 6.247 0.663 0.077
H18 0.769 -4.435 2.040
C19 -5.966 1.082 -2.108
C20 -3.124 1.158 -1.931
H21 1.773 -0.120 -1.714
P22 2.461 0.759 2.771
H23 2.135 -4.765 -1.006
H24 7.010 1.062 3.319
H25 -1.976 -3.663 -2.998

Bonds of each atom but hydrogen, with their lengths:
C1: H9 2.057, H17 2.063, P22 3.473, H24 2.058
C2: C4 2.929, C6 2.912, H21 2.066, P22 3.464
C3: C4 2.917, C6 2.940, H8 2.055, H25 2.058
C4: C2 2.929, C3 2.917, H18 2.061, H23 2.054
C6: C2 2.912, C3 2.940, H7 2.067, C20 2.843
C10: H5 2.060, H11 2.058, H16 2.060, P22 3.470
O13: C20 2.290
C19: H12 2.051, H14 2.062, H15 2.060, C20 2.849
C20: C6 2.843, O13 2.290, C19 2.849
P22: C1 3.473, C2 3.464, C10 3.470

Double bond: O13=C20

SMILES: CC(=O)[C@H]1CC[C@@H]1P(C)C

Atoms in the order of the SMILES: C19, C20, O13, C6, C3, C4, C2, P22, C1, C10

atom x y z
H1 -0.628 2.541 8.191
C2 -0.239 -3.753 -3.725
H3 4.282 -3.660 -6.471
H4 -0.806 -1.239 4.149
H5 -1.662 3.321 0.147
N6 1.202 -2.176 -2.599
H7 -0.861 -6.734 -9.393
C8 1.371 4.925 4.026
H9 -3.520 5.077 2.281
H10 0.477 6.766 4.275
H11 -3.987 1.784 1.987
C12 -1.201 -6.137 -7.470
C13 0.604 0.221 3.815
H14 2.107 0.025 5.211
H15 -2.814 -6.933 -6.501
H16 -3.447 1.473 6.749
H17 2.393 4.926 2.242
C18 -2.563 3.275 2.001
C19 2.580 -3.302 -7.570
C20 -0.629 2.848 4.100
C21 -1.960 2.899 6.658
H22 -1.873 -4.569 -2.782
C23 1.777 -0.179 1.255
H24 2.825 -4.052 -9.467
H25 2.746 4.669 5.541
H26 2.365 -1.258 -7.673
O27 3.689 0.750 0.496
C28 0.326 -4.473 -6.325
O29 0.274 -1.783 -0.128
H30 -2.821 4.743 6.982

Bonds of each atom but hydrogen, with their lengths:
C2: N6 2.415, H22 2.055, C28 2.756
N6: C2 2.415, O29 2.669
C8: H10 2.062, H17 2.056, C20 2.884, H25 2.062
C12: H7 2.042, H15 2.043, C28 2.532
C13: H4 2.057, H14 2.061, C20 2.916, C23 2.844
C18: H5 2.062, H9 2.059, H11 2.062, C20 2.886
C19: H3 2.057, H24 2.055, H26 2.058, C28 2.829
C20: C8 2.884, C13 2.916, C18 2.886, C21 2.884
C21: H1 2.062, H16 2.062, C20 2.884, H30 2.061
C23: C13 2.844, O27 2.257, O29 2.597
O27: C23 2.257
C28: C2 2.756, C12 2.532, C19 2.829
O29: N6 2.669, C23 2.597

Double bonds: C2=N6, C12=C28, C23=O27

SMILES: C=C(C)/C=N/OC(=O)CC(C)(C)C

Atoms in the order of the SMILES: C12, C28, C19, C2, N6, O29, C23, O27, C13, C20, C18, C21, C8

atom x y z
H1 3.263 -1.361 4.050
S2 -1.085 3.269 0.058
S3 -0.343 1.006 3.065
H4 5.261 -1.959 -0.140
F5 1.746 -3.373 -0.291
H6 2.934 0.012 -1.548
H7 -4.321 -1.414 0.201
N8 -4.791 -0.273 -1.260
C9 -2.605 1.028 -2.165
H10 -6.118 0.954 -0.642
C11 2.877 -0.044 2.511
H12 4.150 1.564 2.687
C13 3.315 -1.297 -0.004
H14 -3.086 2.229 -3.767
H15 -1.195 -0.344 -2.751

Bonds of each atom but hydrogen, with their lengths:
S2: S3 3.836, C9 3.503
S3: S2 3.836, C11 3.432
F5: C13 2.618
N8: H7 1.912, C9 2.700, H10 1.910
C9: S2 3.503, N8 2.700, H14 2.059, H15 2.053
C11: H1 2.062, S3 3.432, H12 2.058, C13 2.844
C13: H4 2.060, F5 2.618, H6 2.060, C11 2.844

SMILES: NCSSCCF

Atoms in the order of the SMILES: N8, C9, S2, S3, C11, C13, F5

atom x y z
H1 1.529 -1.210 3.906
C2 3.685 1.595 0.097
O3 -1.415 0.232 -5.596
H4 -4.487 -1.683 -2.753
H5 4.637 3.292 -0.583
C6 -0.918 -2.047 -4.571
C7 0.209 -0.044 2.833
H8 -1.385 0.413 4.058
H9 3.377 5.526 3.464
H10 -0.961 -6.147 -1.782
C11 -2.576 -4.992 -1.219
H12 0.914 4.311 5.357
H13 3.827 2.690 5.155
H14 5.066 0.463 1.127
O15 1.125 -3.033 -4.715
C16 -1.872 -3.685 1.211
C17 1.475 2.317 1.807
C18 -3.223 -3.186 -3.362
C19 2.455 3.793 4.087
H20 -4.141 -6.258 -0.822
H21 0.464 5.660 -0.304
H22 -4.196 -4.226 -4.856
H23 3.057 0.502 -1.529
H24 -1.173 2.922 -1.276
S25 -2.436 -4.849 4.010
H26 -2.015 4.453 1.572
H27 0.125 0.774 -6.411
O28 -0.712 -1.511 0.740
C29 -0.431 3.926 0.359

Bonds of each atom but hydrogen, with their lengths:
C2: H5 2.061, H14 2.061, C17 2.886, H23 2.057
O3: C6 2.548, H27 1.825
C6: O3 2.548, O15 2.273, C18 2.841
C7: H1 2.062, H8 2.062, C17 2.869, O28 2.717
C11: H10 2.064, C16 2.848, C18 2.876, H20 2.052
O15: C6 2.273
C16: C11 2.848, S25 3.083, O28 2.509
C17: C2 2.886, C7 2.869, C19 2.887, C29 2.884
C18: H4 2.056, C6 2.841, C11 2.876, H22 2.064
C19: H9 2.059, H12 2.063, H13 2.059, C17 2.887
S25: C16 3.083
O28: C7 2.717, C16 2.509
C29: C17 2.884, H21 2.061, H24 2.057, H26 2.064

Double bonds: C6=O15, C16=S25

SMILES: CC(C)(C)COC(=S)CCC(=O)O

Atoms in the order of the SMILES: C2, C17, C29, C19, C7, O28, C16, S25, C11, C18, C6, O15, O3